Proton affinities (computed, isolated molecules, 298.15 K, machine-learned potential, ±0.02 eV)

CC(=O)Oc1cccc(CCC#N)c1

ion formed: atom | proton affinity (eV)
CC(=[OH+])Oc1cccc(CCC#N)c1: O | 9.186
CC(=O)Oc1cccc(CCC#[NH+])c1: N | 8.378

CC(=O)Oc1cccc(CCO)c1

CC(=[OH+])Oc1cccc(CCO)c1: O | 8.996
CC(=O)Oc1cccc(CC[OH2+])c1: O | 8.896
CC(=O)[OH+]c1cccc(CCO)c1: O | 8.041